**Bond dissociation enthalpy by substituent (calculated, gas phase, 298.15 K, from a machine-learned potential, ±0.5 kcal/mol)**

substituent,molecule,product,bond dissociation enthalpy (kcal/mol)
H,CC(C)(C)c1ccccn1,CC(C)(C)c1ccc[c]n1 + [H],106.5
mercapto,CC(C)(C)c1ncccc1S,CC(C)(C)c1n[c]ccc1S + [H],107.0
methylsulfonyl,CC(C)(C)c1ncccc1S(C)(=O)=O,CC(C)(C)c1n[c]ccc1S(C)(=O)=O + [H],106.3
dimethylamino,CN(C)c1cccnc1C(C)(C)C,CN(C)c1cc[c]nc1C(C)(C)C + [H],106.5
2-hydroxyethyl,CC(C)(C)c1ncccc1CCO,CC(C)(C)c1n[c]ccc1CCO + [H],106.4